**Computed effects of one substituent (isolated molecules, 298.15 K, machine-learned potential, ±0.6 kcal/mol)**

Bond dissociation enthalpy

substituent: molecule | product | bond dissociation enthalpy (kcal/mol)
hydroxy: C#CC(C)(C)CO | C#C[C](C)CO + [CH3] | 78.9
bromo: C#CC(C)(C)CBr | C#C[C](C)CBr + [CH3] | 75.8
ethynyl: C#CCC(C)(C)C#C | C#CC[C](C)C#C + [CH3] | 78.4
amino: C#CC(C)(C)CN | C#C[C](C)CN + [CH3] | 77.7
aminomethyl: C#CC(C)(C)CCN | C#C[C](C)CCN + [CH3] | 75.9
vinyl: C#CC(C)(C)CC=C | C#C[C](C)CC=C + [CH3] | 77.3
formyl: C#CC(C)(C)CC=O | C#C[C](C)CC=O + [CH3] | 76.5
tert-butyl: C#CC(C)(C)CC(C)(C)C | C#C[C](C)CC(C)(C)C + [CH3] | 72.3
acetoxy: C#CC(C)(C)COC(C)=O | C#C[C](C)COC(C)=O + [CH3] | 78.0
carboxy: C#CC(C)(C)CC(=O)O | C#C[C](C)CC(=O)O + [CH3] | 76.7
acetyl: C#CC(C)(C)CC(C)=O | C#C[C](C)CC(C)=O + [CH3] | 75.4
cyclopropyl: C#CC(C)(C)CC1CC1 | C#C[C](C)CC1CC1 + [CH3] | 77.1
chloro: C#CC(C)(C)CCl | C#C[C](C)CCl + [CH3] | 77.2
methoxy: C#CC(C)(C)COC | C#C[C](C)COC + [CH3] | 77.8
carbamoyl: C#CC(C)(C)CC(N)=O | C#C[C](C)CC(N)=O + [CH3] | 76.8
acetamido: C#CC(C)(C)CNC(C)=O | C#C[C](C)CNC(C)=O + [CH3] | 79.0
ethyl: C#CC(C)(C)CCC | C#C[C](C)CCC + [CH3] | 76.5
benzyl: C#CC(C)(C)CCc1ccccc1 | C#C[C](C)CCc1ccccc1 + [CH3] | 76.1
mercapto: C#CC(C)(C)CS | C#C[C](C)CS + [CH3] | 76.6
methoxycarbonyl: C#CC(C)(C)CC(=O)OC | C#C[C](C)CC(=O)OC + [CH3] | 76.7
hydroxymethyl: C#CC(C)(C)CCO | C#C[C](C)CCO + [CH3] | 75.4
isopropyl: C#CC(C)(C)CC(C)C | C#C[C](C)CC(C)C + [CH3] | 74.5
fluoro: C#CC(C)(C)CF | C#C[C](C)CF + [CH3] | 78.4
trifluoromethyl: C#CC(C)(C)CC(F)(F)F | C#C[C](C)CC(F)(F)F + [CH3] | 75.2
methylsulfonyl: C#CC(C)(C)CS(C)(=O)=O | C#C[C](C)CS(C)(=O)=O + [CH3] | 73.0
H: tert-butylacetylene, C#CC(C)(C)C | C#C[C](C)C + [CH3] | 76.8
nitro: C#CC(C)(C)C[N+](=O)[O-] | C#C[C](C)C[N+](=O)[O-] + [CH3] | 77.3
dimethylamino: C#CC(C)(C)CN(C)C | C#C[C](C)CN(C)C + [CH3] | 74.8
methyl: C#CC(C)(C)CC | C#C[C](C)CC + [CH3] | 76.6
cyano: C#CC(C)(C)CC#N | C#C[C](C)CC#N + [CH3] | 78.8
phenyl: C#CC(C)(C)Cc1ccccc1 | C#C[C](C)Cc1ccccc1 + [CH3] | 76.9
methylthio: C#CC(C)(C)CSC | C#C[C](C)CSC + [CH3] | 74.8

substituent: molecule, product, bond dissociation enthalpy (kcal/mol)
methoxycarbonyl: COC(=O)CBCc1ccccc1, [CH2]C(=O)OC + [BH]Cc1ccccc1, 102.2
H: CBCc1ccccc1, [CH3] + [BH]Cc1ccccc1, 104.8
2-furyl: B(Cc1ccccc1)Cc1ccco1, [BH]Cc1ccccc1 + [CH2]c1ccco1, 89.4
carbamoyl: NC(=O)CBCc1ccccc1, [CH2]C(N)=O + [BH]Cc1ccccc1, 102.6
carboxymethyl: O=C(O)CCBCc1ccccc1, [CH2]CC(=O)O + [BH]Cc1ccccc1, 103.8
hydroxymethyl: OCCBCc1ccccc1, [CH2]CO + [BH]Cc1ccccc1, 103.7
bromo: BrCBCc1ccccc1, [CH2]Br + [BH]Cc1ccccc1, 106.0

Deprotonation enthalpy

substituent: molecule, product, deprotonation enthalpy (kcal/mol)
carboxy: Nc1cccc(S(=O)(=O)NCC(=O)O)c1, Nc1cccc(S(=O)(=O)N[CH-]C(=O)O)c1, 350.0
methylsulfonyl: CS(=O)(=O)CNS(=O)(=O)c1cccc(N)c1, CS(=O)(=O)[CH-]NS(=O)(=O)c1cccc(N)c1, 352.4
nitro: Nc1cccc(S(=O)(=O)NC[N+](=O)[O-])c1, Nc1cccc(S(=O)(=O)N[CH-][N+](=O)[O-])c1, 336.5
formyl: Nc1cccc(S(=O)(=O)NCC=O)c1, Nc1cccc(S(=O)(=O)N[CH-]C=O)c1, 339.0
methoxycarbonyl: COC(=O)CNS(=O)(=O)c1cccc(N)c1, COC(=O)[CH-]NS(=O)(=O)c1cccc(N)c1, 354.4
carbamoyl: NC(=O)CNS(=O)(=O)c1cccc(N)c1, NC(=O)[CH-]NS(=O)(=O)c1cccc(N)c1, 356.2
acetyl: CC(=O)CNS(=O)(=O)c1cccc(N)c1, CC(=O)[CH-]NS(=O)(=O)c1cccc(N)c1, 346.0
cyano: N#CCNS(=O)(=O)c1cccc(N)c1, N#C[CH-]NS(=O)(=O)c1cccc(N)c1, 349.7